Calculated positions (Å), relaxed molecules. Atoms in the order of the SMILES, hydrogens last

C#C[C@H]1C(=O)NC(=O)[C@@H]1c1ccc(Cl)cc1:

atom x y z
C1 -2.006 -2.267 -2.112
C2 -1.645 -1.837 -1.047
C3 -1.164 -1.313 0.220
C4 -1.297 -2.304 1.380
O5 -2.224 -3.020 1.634
N6 -0.141 -2.180 2.132
C7 0.825 -1.348 1.593
O8 1.867 -1.068 2.122
C9 0.331 -0.913 0.219
C10 0.586 0.526 -0.126
C11 0.775 0.886 -1.459
C12 0.941 2.216 -1.822
C13 0.919 3.193 -0.836
Cl14 1.127 4.853 -1.276
C15 0.736 2.857 0.499
C16 0.571 1.524 0.847
H17 -2.341 -2.649 -3.045
H18 -1.763 -0.443 0.505
H19 -0.009 -2.673 3.001
H20 0.855 -1.553 -0.495
H21 0.787 0.121 -2.224
H22 1.089 2.497 -2.855
H23 0.732 3.631 1.252
H24 0.449 1.265 1.890

C[C@H](Br)CC[S@@](C)=O:

atom x y z
C1 1.359 -1.428 -2.428
C2 1.298 -0.867 -1.025
Br3 1.965 -2.225 0.230
C4 -0.101 -0.439 -0.628
C5 -0.176 0.219 0.736
S6 -1.852 0.833 1.002
C7 -1.504 1.670 2.550
O8 -2.077 1.888 -0.016
H9 2.368 -1.737 -2.685
H10 1.037 -0.661 -3.133
H11 0.697 -2.288 -2.525
H12 1.998 -0.043 -0.904
H13 -0.448 0.277 -1.378
H14 -0.766 -1.304 -0.670
H15 0.492 1.081 0.798
H16 0.056 -0.483 1.539
H17 -2.429 2.140 2.873
H18 -0.742 2.426 2.372
H19 -1.176 0.943 3.291

CC(=O)O/C=N\C(=O)Cc1ccc(C)cc1:

atom x y z
C1 -1.027 2.312 1.296
C2 0.379 2.319 0.800
O3 1.365 2.590 1.421
O4 0.405 1.943 -0.528
C5 1.627 1.904 -1.142
N6 1.793 1.351 -2.257
C7 0.726 0.713 -2.924
O8 -0.031 1.305 -3.649
C9 0.693 -0.790 -2.711
C10 0.260 -1.111 -1.304
C11 -1.094 -1.158 -0.981
C12 -1.503 -1.373 0.330
C13 -0.572 -1.534 1.357
C14 -1.012 -1.778 2.773
C15 0.783 -1.487 1.027
C16 1.194 -1.286 -0.285
H17 -1.432 1.307 1.187
H18 -1.046 2.621 2.334
H19 -1.632 2.980 0.685
H20 2.430 2.386 -0.601
H21 -0.002 -1.202 -3.440
H22 1.690 -1.187 -2.901
H23 -1.832 -1.016 -1.760
H24 -2.560 -1.411 0.560
H25 -2.019 -1.401 2.942
H26 -1.015 -2.844 3.002
H27 -0.341 -1.291 3.479
H28 1.524 -1.610 1.807
H29 2.251 -1.252 -0.516